Calculated geometry (gas phase, Å, at the energy minimum)

25
C9H13NOSi
C -0.5523 -0.6352 0.2459
C -0.4724 1.7540 -2.3780
H 1.3070 3.8181 -2.7585
H 1.6361 -2.5619 3.9627
C -1.2206 -0.2596 -1.0558
C 0.1949 -2.3057 1.8325
N 1.2363 -1.6397 3.9185
H 1.8806 1.6913 -3.7253
C -0.4143 -1.9644 0.6301
H 0.6195 -0.0440 -2.2083
H 1.8685 -0.9479 4.2844
O -2.3837 0.5284 -0.8441
C 0.5344 0.0273 2.3032
C -0.2798 0.5040 -1.9426
H 0.9013 0.8076 2.9577
H -1.3916 2.2456 -2.0772
H -0.1633 1.3954 0.8127
C -0.0670 0.3566 1.1005
H -0.7859 -2.7489 -0.0175
H 0.2900 -3.3459 2.1162
H -1.4902 -1.1885 -1.5746
C 0.6779 -1.3121 2.6826
H 0.1696 3.0679 -4.7136
H -2.8641 0.1361 -0.1124
Si 0.7690 2.6214 -3.4393

Structure: Nc1ccc([C@@H](O)/C=C/[SiH3])cc1

17
C7H7NS2
H -5.4172 -0.6797 -2.2407
H 4.1450 0.5494 1.7937
C 2.1996 1.1586 2.5006
C 2.4277 0.0218 0.5019
H 0.5694 -0.7847 -1.3167
C -2.0629 -0.6097 -1.4903
H 2.4151 1.6518 3.4331
S -4.2343 -1.0765 -2.7146
N -3.3356 -0.4418 -1.4241
C -1.2114 -0.1089 -0.4377
S 0.5826 1.0336 1.9529
H -1.5784 -1.1270 -2.3229
H -1.7022 0.3996 0.3834
C 0.1256 -0.2680 -0.4722
C 1.0630 0.1877 0.5281
H 2.9347 -0.4843 -0.3060
C 3.0792 0.5781 1.6314

Structure: S/N=C/C=C/c1cccs1

17
C7H7NS2
C 0.2602 0.8644 0.9374
C 1.6541 -0.0530 -0.9300
S -0.3700 -2.3722 -3.3290
H -2.1590 2.4069 2.9907
C -1.5394 1.7691 2.3841
H 0.3943 -3.0747 -4.1682
C -0.7121 -0.0621 1.2342
H 2.3328 1.2996 0.5037
H -0.6589 -1.0911 0.9136
N 0.9263 -1.5994 -2.5551
C 0.6079 -0.7913 -1.6059
H 2.6352 -0.1203 -1.3806
C -1.7433 0.4578 2.0570
C 1.4829 0.7230 0.1595
S -0.0957 2.3715 1.6977
H -2.5889 -0.1164 2.4014
H -0.4263 -0.6117 -1.3105

Structure: S/N=C/C=C\c1cccs1

17
C7H7NS2
H 3.7258 -0.5311 3.6177
C -2.8682 0.4599 -1.8233
C -0.5325 0.0277 -1.1148
C 1.1047 -0.5966 1.3899
H -0.7609 1.2946 0.6228
H 1.3005 -0.6356 -2.0414
H 0.0317 -0.6332 1.5493
C 0.8416 -0.4448 -1.0785
S 3.4990 -0.4617 2.3043
C -1.2165 0.8487 -0.2476
H -3.2455 1.7130 -0.1068
C -2.5530 1.0913 -0.6520
H -3.8057 0.4691 -2.3523
C 1.5897 -0.6615 0.0228
N 1.8103 -0.5558 2.4663
H 2.6217 -0.9612 -0.1172
S -1.5428 -0.4227 -2.4391

Structure: S/N=C\C=C/c1cccs1

17
C7H7NS2
C -0.2517 0.5921 -0.4359
C -2.2724 1.4674 0.6007
H -0.3634 1.3519 -1.2030
H -1.0795 -0.2092 1.3369
C 0.8933 -0.2727 -0.5939
S -3.2060 0.4273 2.7525
C 1.8287 -0.2087 -1.6001
H -2.3266 2.2037 -0.1975
S 1.2639 -1.5547 0.4992
H 3.6624 -1.3065 -2.1728
C 2.6584 -1.9935 -0.3903
N -3.2169 1.5425 1.4711
H -4.3163 0.9098 3.3138
C 2.8407 -1.1942 -1.4836
H 3.2690 -2.8168 -0.0605
C -1.1635 0.5372 0.5546
H 1.7798 0.5245 -2.3911

Structure: S/N=C\C=C\c1cccs1

27
C13H12N2
C 2.4289 -1.5814 -0.5826
C -2.1635 4.0918 0.1696
H 3.1080 -0.8125 -0.9287
H -0.7126 -2.0058 0.5932
N 2.4354 -5.2267 -0.0254
C 0.2912 -2.2396 0.2667
H 1.7046 -5.9169 -0.0510
C -3.5425 6.0792 0.3452
H -4.1727 4.0959 0.8500
C -0.7339 2.1145 -0.0230
C 0.7098 -3.5568 0.3008
H 0.0672 2.7520 -0.3849
C 2.8573 -2.8991 -0.5534
H 0.0374 -4.3276 0.6550
H 1.5129 0.8652 -0.5952
H -1.3517 4.7099 -0.1959
C 0.7461 0.1824 -0.2415
H -1.2551 0.0725 0.4421
C 1.1405 -1.2174 -0.1781
H 3.8617 -3.1493 -0.8692
H -2.7304 2.0576 0.6582
H 3.1970 -5.4630 -0.6382
C -1.9201 2.6799 0.2939
C -0.4529 0.7081 0.0849
C -3.3379 4.6758 0.4816
N -3.7247 7.2196 0.2394
C 2.0000 -3.9084 -0.1135

Structure: N#C/C=C/C=C/C=C/c1ccc(N)cc1